**Reaction enthalpies from bond strengths, computed (gas phase, 298.15 K, bond dissociation enthalpies in kcal/mol, from a machine-learned potential, ±0.5 kcal/mol)**

CC1CCCC(C(=O)O)N1 + Br → O=C(O)C1CCCC(Br)N1 + C
Broken: C-C in CC1CCCC(C(=O)O)N1 84.0, Br-H in Br 87.2
Formed: C-Br in O=C(O)C1CCCC(Br)N1 70.4, C-H in C 104.7
ΔH = 171.2 - 175.1 = -3.9 kcal/mol

CC1CCCC(F)N1 + OO → OC1CCCC(F)N1 + CO
Broken: C-C in CC1CCCC(F)N1 85.4, O-O in OO 50.1
Formed: C-O in OC1CCCC(F)N1 95.7, C-O in CO 91.8
ΔH = 135.5 - 187.5 = -52.0 kcal/mol

CC1CCCC(S(C)(=O)=O)N1 + S → CS(=O)(=O)C1CCCC(S)N1 + C
Broken: C-C in CC1CCCC(S(C)(=O)=O)N1 84.8, S-H in S 90.9
Formed: C-S in CS(=O)(=O)C1CCCC(S)N1 69.4, C-H in C 104.7
ΔH = 175.7 - 174.1 = 1.6 kcal/mol

CC1CCCC([N+](=O)[O-])N1 + OO → O + O=[N+]([O-])C1CCCC(CO)N1
Broken: H-C in CC1CCCC([N+](=O)[O-])N1 102.5, O-O in OO 50.1
Formed: H-O in O 118.6, C-O in O=[N+]([O-])C1CCCC(CO)N1 95.8
ΔH = 152.6 - 214.4 = -61.8 kcal/mol

CCC1CCCC(Br)N1 + Br → CC(Br)C1CCCC(Br)N1 + [H][H]
Broken: C-H in CCC1CCCC(Br)N1 99.0, Br-H in Br 87.2
Formed: C-Br in CC(Br)C1CCCC(Br)N1 69.8, H-H in [H][H] 104.1
ΔH = 186.2 - 173.9 = 12.3 kcal/mol